Calculated reaction thermochemistry (gas phase, 298.15 K, ±0.03 eV):

reaction: heat of reaction (eV)
C#Cc1cn[nH]n1 + O[N+](=O)[O-] (nitric acid) = C#Cc1n[nH]nc1[N+](=O)[O-] + O (water): -0.887
NC(=O)CC(=O)C1CO1 + C#N (hydrogen cyanide) = N#CC(O)(CC(N)=O)C1CO1: -0.546
C=CCC=CC=N + Cl (hydrogen chloride) = N=CC=CCCCCl: -0.642
C=C(C)C1C=COC1 + C=CC=C (1,3-butadiene) = CC1(C2C=COC2)CC=CCC1: -1.657
NC(C(=O)O)C1CC1 + ClCl (chlorine) = NC(Cl)(C(=O)O)C1CC1 + Cl (hydrogen chloride): -1.380
FC(F)C1CCOC1 + ClCl (chlorine) = FC(F)C1(Cl)CCOC1 + Cl (hydrogen chloride): -1.191
C=CC(C1CO1)S(C)=O + ClCl (chlorine) = C=CC(S(C)=O)C1(Cl)CO1 + Cl (hydrogen chloride): -1.247
Oc1cncnc1O + ClCl (chlorine) = Oc1ncnc(Cl)c1O + Cl (hydrogen chloride): -1.264